Computed geometry of C#C[C@@H]1[C@H](P(C)C)[C@@H]1S(=O)(=O)NC(=O)c1nncs1, C10H12N3O3PS2 (gas phase, Å, at the energy minimum):

31
C10H12N3O3PS2
N 2.747 3.719 -2.717
H 1.068 0.534 -2.070
H 3.222 0.862 0.506
C -1.210 -3.705 0.891
H -1.363 -3.617 -0.184
H 0.381 -3.687 3.504
O -2.018 -0.667 -2.242
C 2.188 0.727 0.712
C 0.723 2.980 -2.207
H -2.308 0.300 0.116
P 0.058 -2.489 1.425
O 0.108 -1.667 -1.445
H 2.537 5.797 -2.787
H -1.831 -1.014 2.079
N 1.952 2.641 -2.473
H 0.493 -1.947 3.756
C 2.078 4.835 -2.624
H -1.102 -2.718 3.601
C -1.001 -0.982 1.381
S -0.833 -0.599 -1.465
C 1.018 0.549 0.938
H -0.840 -4.708 1.099
H -0.816 1.195 1.796
H -2.161 -3.566 1.408
C -0.345 2.000 -1.874
N 0.073 0.701 -1.985
C -0.070 -2.729 3.246
O -1.451 2.350 -1.531
S 0.421 4.665 -2.226
C -0.388 0.394 1.210
C -1.331 -0.156 0.161

Rotational constants (GHz): 0.672, 0.168, 0.154